Electron affinities of radicals (computed, isolated molecules, 298.15 K, ±0.7 kcal/mol)

radical: anion | electron affinity (kcal/mol)
- CC1(C[N]N)CC1: CC1(C[N-]N)CC1 | 4.3
- CC1(C[NH])CCC1(Cl)NN: CC1(C[NH-])CCC1(Cl)NN | 30.0
- CC1(CN([NH])c2cc(S)cc3cnnc(C=NO)c23)CCC1: CC1(CN([NH-])c2cc(S)cc3cnnc(C=NO)c23)CCC1 | 46.8
- CC1(C[N]c2cc(Cl)c3c(c2)SCC3)CCc2nccnc2C1: CC1(C[N-]c2cc(Cl)c3c(c2)SCC3)CCc2nccnc2C1 | 52.7
- CC1(CN(N)c2cc(S)cc3cnnc(C=N[O])c23)CCC1: CC1(CN(N)c2cc(S)cc3cnnc(C=N[O-])c23)CCC1 | 53.9
- CC1(CN(N)c2cc([S])cc3cnnc(C=NO)c23)CCC1: CC1(CN(N)c2cc([S-])cc3cnnc(C=NO)c23)CCC1 | 79.7